# Bonds broken and formed, calculated (isolated molecules, 298.15 K, bond dissociation enthalpies in kJ/mol, ±2 kJ/mol)

O=COC(=O)CC(=O)O + [H][H] -> O=CO + O=CCC(=O)O; broken O-C in O=COC(=O)CC(=O)O 394.2, H-H in [H][H] 435.4; formed O-H in O=CO 468.6, C-H in O=CCC(=O)O 377.2; ΔH 829.6 - 845.8 = -16.2 kJ/mol